# Computed reaction energies (isolated molecules, 298.15 K, from a machine-learned potential, ±0.7 kcal/mol)

reaction: type; reaction enthalpy (kcal/mol)
CSc1ccc(SC)[nH]1 + ClCl → CSc1ccc(SCCl)[nH]1 + Cl: chlorination of a saturated carbon; -26.4
CSc1ccc(SC)[nH]1 + OO → CSc1ccc(S(C)=O)[nH]1 + O: oxidation of the sulfur atom with hydrogen peroxide; -50.2
COC(=O)C1CC([N+](=O)[O-])C(=O)O1 + C → CC1CC([N+](=O)[O-])C(=O)O1 + COC=O: exchange of groups with methane; 3.4
COC(=O)C1CC([N+](=O)[O-])C(=O)O1 + O → CO + O=C(O)C1CC([N+](=O)[O-])C(=O)O1: hydrolysis of the C(=O)-O bond; 6.0